Isomers of C7H12O2, computed (gas phase, 298.15 K, ±0.018 eV):

isomer,relative enthalpy (eV)
C#CCC[C@H](C)OOC,4.698
CC(=O)[C@H](C)CCC=O,0.307
CC(=O)C(C)(C)CC=O,0.245
CC(=O)CC(C)(C)C=O,0.222
C=CCC[C@H](C)C(=O)O,0.040
C=C[C@H](C)CCC(=O)O,0.000